Proton affinities of COC(=O)CC=C=O (computed, gas phase, 298.15 K, from a machine-learned potential, ±0.02 eV):

ion formed,atom,proton affinity (eV)
COC(=[OH+])CC=C=O,O,8.675
C[OH+]C(=O)CC=C=O,O,7.782